## Bond strengths, computed (isolated molecules, 298.15 K, some bonds left out, ±2 kJ/mol)

### CN(C)c1cccc(NC(=O)CC2CC2)c1

bond: radicals formed, bond dissociation enthalpy (kJ/mol)
C-H: CN(C)c1cc[c]c(NC(=O)CC2CC2)c1 + hydrogen atom ([H]), 478
C-H: CN(C)c1c[c]cc(NC(=O)CC2CC2)c1 + hydrogen atom ([H]), 470
C-H: CN(C)c1[c]ccc(NC(=O)CC2CC2)c1 + hydrogen atom ([H]), 468
C-N: CN(C)c1c[c]ccc1 + [NH]C(=O)CC1CC1, 467
C-H: CN(C)c1[c]c(NC(=O)CC2CC2)ccc1 + hydrogen atom ([H]), 466
C-H: CN(C)c1cccc(NC(=O)CC2[CH]C2)c1 + hydrogen atom ([H]), 456
C-H: CN(C)c1cccc(NC(=O)C[C]2CC2)c1 + hydrogen atom ([H]), 444
N-H: CN(C)c1cccc([N]C(=O)CC2CC2)c1 + hydrogen atom ([H]), 406
C-C: [CH2]C(=O)Nc1cccc(N(C)C)c1 + [CH]1CC1, 399
C-N: C[N]C + O=C(CC1CC1)Nc1c[c]ccc1, 398
C-H: CN(C)c1cccc(NC(=O)[CH]C2CC2)c1 + hydrogen atom ([H]), 386
C-H: [CH2]N(C)c1cccc(NC(=O)CC2CC2)c1 + hydrogen atom ([H]), 376
C-C: CN(C)c1cccc(N[C]=O)c1 + [CH2]C1CC1, 356
C-N: CN(C)c1cccc([NH])c1 + O=[C]CC1CC1, 355
C-N: methyl radical ([CH3]) + C[N]c1cccc(NC(=O)CC2CC2)c1, 294

### NNC(S)C(=O)O

C-O: NNC(S)[C]=O + hydroxyl radical ([OH]), 457
S-H: NNC([S])C(=O)O + hydrogen atom ([H]), 367
N-H: [NH]NC(S)C(=O)O + hydrogen atom ([H]), 349
C-C: NN[CH]S + O=[C]O, 348
N-H: N[N]C(S)C(=O)O + hydrogen atom ([H]), 337
C-H: NN[C](S)C(=O)O + hydrogen atom ([H]), 332
N-N: amino radical ([NH2]) + [NH]C(S)C(=O)O, 274
C-S: NN[CH]C(=O)O + sulfanyl radical ([SH]), 234
C-N: [NH]N + O=C(O)[CH]S, 220

### O=C(NCc1ccccc1)OCCl

C-H: O=C(NCc1cc[c]cc1)OCCl + hydrogen atom ([H]), 472
C-H: O=C(NCc1c[c]ccc1)OCCl + hydrogen atom ([H]), 471
C-H: O=C(NCc1[c]cccc1)OCCl + hydrogen atom ([H]), 471
N-H: O=C([N]Cc1ccccc1)OCCl + hydrogen atom ([H]), 459
C-N: O=[C]OCCl + [NH]Cc1ccccc1, 434
C-H: O=C(NCc1ccccc1)O[CH]Cl + hydrogen atom ([H]), 413
C-C: [CH2]NC(=O)OCCl + phenyl radical ([c]1ccccc1), 411
C-O: O=[C]NCc1ccccc1 + [O]CCl, 404
C-O: [O]C(=O)NCc1ccccc1 + [CH2]Cl, 364
C-N: [NH]C(=O)OCCl + benzyl radical ([CH2]c1ccccc1), 357
C-H: O=C(N[CH]c1ccccc1)OCCl + hydrogen atom ([H]), 354
C-Cl: [CH2]OC(=O)NCc1ccccc1 + chlorine atom ([Cl]), 347

### CC(=O)NCC(=O)CP(=O)(O)O

O-P: CC(=O)NCC(=O)C[P](=O)O + hydroxyl radical ([OH]), 510
O-H: CC(=O)NCC(=O)CP([O])(=O)O + hydrogen atom ([H]), 487
C-N: acetyl radical (C[C]=O) + [NH]CC(=O)CP(=O)(O)O, 422
C-H: [CH2]C(=O)NCC(=O)CP(=O)(O)O + hydrogen atom ([H]), 413
C-H: CC(=O)NCC(=O)[CH]P(=O)(O)O + hydrogen atom ([H]), 405
C-N: CC([NH])=O + [CH2]C(=O)CP(=O)(O)O, 395
C-C: methyl radical ([CH3]) + O=[C]NCC(=O)CP(=O)(O)O, 390
C-C: CC(=O)NC[C]=O + [CH2]P(=O)(O)O, 383
C-P: [CH2]C(=O)CNC(C)=O + O=[P](O)O, 381
C-H: CC(=O)N[CH]C(=O)CP(=O)(O)O + hydrogen atom ([H]), 365
C-C: [CH2]NC(C)=O + O=[C]CP(=O)(O)O, 357

### COOC=CCC(=O)O

C-H: COOC=[C]CC(=O)O + hydrogen atom ([H]), 471
O-H: COOC=CCC([O])=O + hydrogen atom ([H]), 457
C-O: COOC=CC[C]=O + hydroxyl radical ([OH]), 457
C-C: [CH]=COOC + [CH2]C(=O)O, 414
C-O: CO[O] + [CH]=CCC(=O)O, 342
C-H: COOC=C[CH]C(=O)O + hydrogen atom ([H]), 334
C-C: [CH2]C=COOC + O=[C]O, 323
C-O: methyl radical ([CH3]) + [O]OC=CCC(=O)O, 287
O-O: methoxy radical (C[O]) + [O]C=CCC(=O)O, 56

### C#Cc1cncc(N)c1

C-C: [C]#C + Nc1c[c]cnc1, 584
C-H: [C]#Cc1cncc(N)c1 + hydrogen atom ([H]), 548
C-H: C#Cc1[c]c(N)cnc1 + hydrogen atom ([H]), 477
C-H: C#Cc1[c]ncc(N)c1 + hydrogen atom ([H]), 457
C-H: C#Cc1cn[c]c(N)c1 + hydrogen atom ([H]), 446
C-N: C#Cc1c[c]cnc1 + amino radical ([NH2]), 437
N-H: C#Cc1cncc([NH])c1 + hydrogen atom ([H]), 385